**Reaction thermochemistry, calculated (gas phase, 298.15 K, ±0.03 eV)**

{"reaction": "Cc1cccc(C[SiH3])c1 + chlorine (ClCl) ⇌ Cc1ccc(Cl)c(C[SiH3])c1 + hydrogen chloride (Cl)", "type": "chlorination of the aromatic ring", "heat_of_reaction_ev": -1.302, "delta_g_ev": -1.275, "log10_k": 21.6}
{"reaction": "Cc1cccc(N=[N+]=[N-])c1 + chlorine (ClCl) ⇌ Cc1ccc(Cl)c(N=[N+]=[N-])c1 + hydrogen chloride (Cl)", "type": "chlorination of the aromatic ring", "heat_of_reaction_ev": -1.121, "delta_g_ev": -1.095, "log10_k": 18.5}
{"reaction": "Cc1cccc(OO)c1 + nitric acid (O[N+](=O)[O-]) ⇌ Cc1ccc([N+](=O)[O-])c(OO)c1 + water (O)", "type": "nitration of the aromatic ring with nitric acid", "heat_of_reaction_ev": -1.175, "delta_g_ev": -1.070, "log10_k": 18.1}
{"reaction": "Cc1cccc(OS(C)(=O)=O)c1 + nitric acid (O[N+](=O)[O-]) ⇌ Cc1cc(OS(C)(=O)=O)ccc1[N+](=O)[O-] + water (O)", "type": "nitration of the aromatic ring with nitric acid", "heat_of_reaction_ev": -1.183, "delta_g_ev": -1.086, "log10_k": 18.4}
{"reaction": "Cc1cccc(Oc2ccccc2)c1 + nitric acid (O[N+](=O)[O-]) ⇌ Cc1ccc([N+](=O)[O-])c(Oc2ccccc2)c1 + water (O)", "type": "nitration of the aromatic ring with nitric acid", "heat_of_reaction_ev": -1.113, "delta_g_ev": -1.042, "log10_k": 17.6}
{"reaction": "Cc1cccc(P(=O)(O)O)c1 + nitric acid (O[N+](=O)[O-]) ⇌ Cc1cc(P(=O)(O)O)ccc1[N+](=O)[O-] + water (O)", "type": "nitration of the aromatic ring with nitric acid", "heat_of_reaction_ev": -1.191, "delta_g_ev": -1.100, "log10_k": 18.6}
{"reaction": "Cc1cccc(S(C)(=O)=O)c1 + chlorine (ClCl) ⇌ Cc1cccc(S(=O)(=O)CCl)c1 + hydrogen chloride (Cl)", "type": "chlorination of a saturated carbon", "heat_of_reaction_ev": -1.010, "delta_g_ev": -0.982, "log10_k": 16.6}
{"reaction": "Cc1cccc([Si](C)(C)C)c1 + nitric acid (O[N+](=O)[O-]) ⇌ Cc1cc([Si](C)(C)C)ccc1[N+](=O)[O-] + water (O)", "type": "nitration of the aromatic ring with nitric acid", "heat_of_reaction_ev": -1.265, "delta_g_ev": -1.170, "log10_k": 19.8}